Distorted molecules: calculated positions (Å), relaxed positions (Å), forces (eV/Å, ±0.009) and work on the way back, half of force times distance (eV); atoms in the order of the SMILES, hydrogens last

**COC(=O)[C@@H]1O[C@H]1c1ccc(N)cc1**

25
positions, relaxed positions, forces, work
C 2.356 -0.997 4.390 2.407 -1.025 4.341 3.204 -2.793 -3.909 0.217
O 1.421 -0.752 3.404 1.323 -0.790 3.433 -3.071 1.421 0.119 0.125
C 1.415 -1.427 2.291 1.404 -1.484 2.288 -0.802 0.235 -1.374 0.000
O 2.255 -2.192 1.973 2.286 -2.255 2.021 1.946 -1.777 -0.321 0.078
C 0.277 -1.121 1.330 0.270 -1.132 1.383 -0.800 -0.040 2.449 0.068
O -0.152 -2.223 0.527 -0.145 -2.162 0.497 0.951 1.135 -0.555 0.046
C 0.552 -1.062 -0.073 0.535 -1.044 -0.066 -1.357 0.412 -0.209 0.015
C -0.164 -0.134 -0.985 -0.237 -0.140 -0.947 -2.385 -0.410 0.503 0.098
C 0.519 0.601 -1.924 0.427 0.647 -1.883 -6.183 0.794 0.765 0.318
C -0.347 1.502 -2.681 -0.273 1.521 -2.704 4.897 -0.390 -0.625 0.185
C -1.659 1.659 -2.622 -1.662 1.616 -2.612 -0.628 -2.543 2.940 0.070
N -2.345 2.508 -3.368 -2.366 2.530 -3.395 0.463 2.542 -2.603 0.058
C -2.302 0.860 -1.633 -2.329 0.818 -1.678 -3.031 2.362 -2.537 0.048
C -1.678 0.027 -0.873 -1.625 -0.049 -0.858 5.171 -3.487 2.017 0.285
H 2.416 -2.066 4.615 2.446 -2.075 4.614 -0.160 0.258 0.265 -0.004
H 3.313 -0.724 3.896 3.350 -0.740 3.881 -0.072 -0.187 0.950 -0.007
H 2.137 -0.398 5.146 2.198 -0.409 5.207 -0.873 2.309 3.377 0.064
H -0.524 -0.569 1.816 -0.522 -0.530 1.810 -0.041 0.176 -0.415 0.005
H 1.568 -1.200 -0.301 1.551 -1.270 -0.373 1.119 -0.713 -0.475 0.033
H 1.524 0.627 -1.917 1.503 0.577 -1.974 3.232 0.081 -0.610 -0.019
H 0.205 2.085 -3.389 0.259 2.128 -3.425 0.126 0.494 -0.537 0.024
H -1.860 2.718 -4.240 -1.909 2.779 -4.256 -0.235 0.221 0.438 0.009
H -3.280 2.332 -3.575 -3.331 2.288 -3.550 -1.570 -0.524 0.098 0.053
H -3.390 0.872 -1.607 -3.407 0.879 -1.601 0.031 0.181 0.098 0.001
H -2.196 -0.689 -0.246 -2.155 -0.677 -0.155 0.071 0.241 0.152 0.010

Sum of the work: 1.779 eV. Energy above the relaxed shape: 1.771 eV

**CO/C(CCC(C)=O)=N/Cc1ccco1**

30
positions, relaxed positions, forces, work
C 3.662 1.233 0.370 3.739 1.270 0.308 5.272 -1.700 -7.084 0.391
O 2.837 0.291 -0.368 2.902 0.332 -0.367 3.168 0.126 1.480 0.106
C 1.674 0.741 -0.656 1.649 0.755 -0.634 -2.923 2.901 -0.034 0.056
C 0.887 -0.366 -1.388 0.853 -0.340 -1.278 -3.442 2.954 4.076 0.321
C 0.349 -1.342 -0.259 0.359 -1.327 -0.226 1.335 0.140 0.370 0.014
C -0.756 -2.240 -0.802 -0.737 -2.235 -0.739 1.513 -0.627 7.093 0.236
C -1.365 -3.225 0.197 -1.248 -3.264 0.234 4.561 -0.885 1.231 0.307
O -1.209 -2.146 -1.843 -1.188 -2.129 -1.859 -2.257 0.753 -6.710 0.036
N 1.360 1.990 -0.261 1.286 1.925 -0.300 -1.801 -3.692 -1.440 0.215
C -0.114 2.317 -0.582 -0.082 2.348 -0.586 1.609 -0.781 -1.389 0.016
C -1.177 1.605 0.158 -1.123 1.608 0.181 4.411 1.406 2.202 0.147
C -2.199 0.879 -0.173 -2.211 0.888 -0.191 -2.301 -1.157 -0.740 0.015
C -2.837 0.355 0.978 -2.802 0.394 1.017 4.129 2.203 2.508 0.164
C -2.005 0.778 2.034 -2.024 0.852 2.027 0.467 0.700 -3.985 0.035
O -0.879 1.572 1.524 -0.996 1.598 1.538 -3.882 -1.828 0.108 0.204
H 4.686 0.712 0.481 4.687 0.760 0.449 -1.719 0.615 -0.219 0.017
H 3.866 2.187 -0.220 3.868 2.168 -0.292 -0.503 -1.397 0.393 -0.001
H 3.374 1.527 1.225 3.302 1.551 1.263 -2.963 1.516 6.173 0.242
H 0.002 0.114 -1.878 0.000 0.069 -1.813 0.896 -0.760 0.137 0.021
H 1.499 -0.845 -2.021 1.482 -0.855 -2.003 2.038 -1.680 -2.389 -0.030
H 1.223 -1.943 0.186 1.180 -1.939 0.152 -1.245 0.642 -0.810 0.042
H -0.061 -0.795 0.642 -0.048 -0.800 0.642 0.287 -0.343 -1.095 0.003
H -0.438 -3.907 0.524 -0.440 -3.939 0.519 -1.842 0.869 -0.995 -0.010
H -1.546 -2.831 1.179 -1.594 -2.770 1.142 -0.758 0.663 0.176 0.035
H -2.111 -3.818 -0.228 -2.059 -3.829 -0.214 -1.196 -0.705 -0.468 -0.030
H -0.124 3.341 -0.372 -0.141 3.409 -0.342 -0.474 1.617 0.325 0.064
H -0.300 2.204 -1.666 -0.326 2.249 -1.648 0.047 0.072 0.395 0.005
H -2.464 0.715 -1.166 -2.538 0.708 -1.200 -0.584 -0.199 -1.374 0.046
H -3.674 -0.210 1.120 -3.684 -0.214 1.117 -1.969 -1.308 0.021 0.012
H -2.099 0.684 3.051 -2.065 0.755 3.096 0.127 -0.115 2.043 0.044

Sum of the work: 2.723 eV. Energy above the relaxed shape: 2.703 eV

**O=C(O)[C@@H]1C=CCC[C@@H]1[C@@H]1CO1**

24
positions, relaxed positions, forces, work
O 0.770 -2.566 -1.055 0.794 -2.592 -1.055 0.204 0.478 0.155 -0.004
C 0.834 -1.963 -0.007 0.818 -2.017 0.000 -0.684 -1.511 -0.489 0.045
O 1.836 -2.133 0.851 1.853 -2.135 0.863 1.472 -0.512 0.042 0.013
C -0.227 -1.088 0.563 -0.243 -1.091 0.541 -0.838 0.598 -1.455 0.022
C -1.514 -1.181 -0.273 -1.499 -1.162 -0.280 0.349 1.623 0.442 0.016
C -2.306 -0.111 -0.492 -2.266 -0.099 -0.529 0.321 -0.704 -0.372 0.009
C -1.961 1.256 0.000 -1.955 1.283 -0.035 0.666 0.469 -1.472 0.034
C -0.873 1.276 1.029 -0.854 1.281 1.022 1.598 0.007 -0.357 0.016
C 0.315 0.338 0.653 0.296 0.350 0.642 -1.209 0.662 -0.859 0.020
C 0.942 0.786 -0.669 0.935 0.782 -0.652 0.371 -0.729 1.342 0.012
C 2.423 0.811 -0.802 2.387 0.794 -0.819 -1.389 -0.063 -1.165 0.035
O 1.640 1.994 -0.603 1.665 2.009 -0.587 0.560 0.751 0.085 0.013
H 2.479 -2.759 0.435 2.486 -2.731 0.443 -0.760 0.691 0.364 0.008
H -0.464 -1.410 1.549 -0.447 -1.433 1.561 0.068 -0.433 0.935 0.011
H -1.734 -2.119 -0.709 -1.770 -2.131 -0.679 -0.235 -0.829 -0.287 0.005
H -3.190 -0.210 -1.140 -3.154 -0.225 -1.134 0.429 -0.025 0.427 0.009
H -2.818 1.739 0.393 -2.859 1.740 0.370 -1.000 0.467 0.395 0.016
H -1.649 1.905 -0.870 -1.663 1.908 -0.885 -0.324 -0.674 0.615 -0.003
H -1.263 0.987 1.978 -1.268 0.947 1.976 -0.257 -0.352 0.820 0.007
H -0.467 2.282 1.138 -0.467 2.289 1.167 -0.105 0.030 0.015 0.000
H 1.078 0.362 1.400 1.063 0.387 1.417 0.495 0.179 0.616 0.004
H 0.323 0.664 -1.525 0.328 0.677 -1.546 -0.278 -0.141 -0.752 0.006
H 2.995 0.485 0.032 3.010 0.473 0.006 0.494 -0.096 0.498 -0.002
H 2.833 0.697 -1.810 2.813 0.698 -1.809 0.053 0.117 0.456 0.000

Sum of the work: 0.294 eV. Energy above the relaxed shape: 0.295 eV

**Clc1ccc(BCc2cccs2)cc1**

24
positions, relaxed positions, forces, work
Cl -1.305 3.540 3.726 -1.305 3.540 3.726 0.001 0.000 0.000 0.000
C -1.017 2.656 2.268 -1.017 2.656 2.268 -0.016 -0.004 -0.008 0.000
C -2.098 2.231 1.505 -2.098 2.231 1.505 -0.005 0.014 0.021 0.000
C -1.852 1.522 0.338 -1.852 1.522 0.338 0.010 -0.018 -0.035 0.000
C -0.547 1.223 -0.087 -0.547 1.223 -0.087 -0.036 0.012 0.006 0.000
B -0.334 0.429 -1.399 -0.334 0.429 -1.399 0.003 0.002 0.018 0.000
C 1.066 -0.086 -1.889 1.066 -0.086 -1.889 -0.004 0.004 -0.026 0.000
C 0.988 -1.511 -1.405 0.988 -1.511 -1.405 -0.001 -0.012 -0.013 0.000
C 0.946 -1.962 -0.110 0.946 -1.962 -0.110 -0.002 0.006 -0.001 0.000
C 0.796 -3.373 -0.016 0.796 -3.373 -0.016 -0.005 -0.122 0.043 0.000
C 0.710 -3.971 -1.240 0.710 -3.971 -1.240 -0.292 -2.647 -0.587 0.000
S 0.815 -2.822 -2.505 0.815 -2.822 -2.505 -0.008 -0.046 -0.018 0.000
C 0.512 1.675 0.714 0.512 1.675 0.714 0.008 -0.017 -0.029 0.000
C 0.292 2.387 1.884 0.292 2.387 1.884 0.013 0.015 0.035 0.000
H -3.105 2.455 1.827 -3.105 2.455 1.827 0.016 -0.001 -0.003 0.000
H -2.688 1.187 -0.262 -2.688 1.187 -0.262 0.013 0.001 0.010 0.000
H -1.296 0.118 -2.034 -1.296 0.118 -2.034 -0.002 0.000 -0.007 0.000
H 1.168 -0.070 -2.973 1.168 -0.070 -2.973 0.001 0.000 0.008 0.000
H 1.932 0.410 -1.453 1.932 0.410 -1.453 0.009 0.004 0.006 0.000
H 1.018 -1.304 0.743 1.018 -1.304 0.743 0.000 -0.005 -0.003 0.000
H 0.754 -3.917 0.915 0.754 -3.917 0.915 0.001 0.017 -0.012 0.000
H 0.585 -5.123 -1.485 0.597 -5.018 -1.462 0.304 2.795 0.597 0.155
H 1.533 1.469 0.420 1.533 1.469 0.420 -0.002 0.002 0.003 0.000
H 1.112 2.732 2.496 1.112 2.732 2.496 -0.009 -0.001 -0.005 0.000

Sum of the work: 0.155 eV. Energy above the relaxed shape: 0.171 eV